Bond lengths and angles of C=Cc1cccc(CCOC(C)=O)c1, computed (isolated molecules, atoms numbered as in the SMILES, hydrogens last)

| bond | length (Å) |
| --- | --- |
| C1=C2 | 1.336 |
| C2-C3 | 1.469 |
| C3:C4 | 1.397 |
| C4:C5 | 1.389 |
| C5:C6 | 1.389 |
| C6:C7 | 1.396 |
| C7-C8 | 1.504 |
| C8-C9 | 1.521 |
| C9-O10 | 1.437 |
| O10-C11 | 1.346 |
| C11-C12 | 1.499 |
| C11=O13 | 1.205 |
| C7:C14 | 1.391 |
| C14:C3 | 1.398 |

| angle | value (degrees) |
| --- | --- |
| C1-C2-C3 | 126.5 |
| C2-C3-C4 | 118.9 |
| C2-C3-C14 | 122.7 |
| C4-C3-C14 | 118.4 |
| C3-C4-C5 | 120.8 |
| C4-C5-C6 | 120.0 |
| C5-C6-C7 | 120.3 |
| C6-C7-C8 | 121.0 |
| C6-C7-C14 | 119.1 |
| C8-C7-C14 | 119.9 |
| C7-C8-C9 | 110.0 |
| C8-C9-O10 | 111.4 |
| C9-O10-C11 | 115.4 |
| O10-C11-C12 | 110.8 |